**Electron affinities of radicals, computed (gas phase, 298.15 K, ±2 kJ/mol)**

radical: anion; electron affinity (kJ/mol)
- CSC(=O)[CH]C(F)(F)F: CSC(=O)[CH-]C(F)(F)F; 286.2
- CP(C)C1CCCS[N]C1: CP(C)C1CCCS[N-]C1; 105.9
- [O]C(=O)CC(=O)NCS: O=C([O-])CC(=O)NCS; 411.4
- O=C(O)[CH]C(=O)NCS: O=C(O)[CH-]C(=O)NCS; 300.1
- O=C(O)CC(=O)[N]CS: O=C(O)CC(=O)[N-]CS; 375.8
- O=C(O)CC(=O)NC[S]: O=C(O)CC(=O)NC[S-]; 291.1
- CC(C)[CH]C(=O)c1cccc(C(N)=O)c1: CC(C)[CH-]C(=O)c1cccc(C(N)=O)c1; 222.0
- CC(C)CC(=O)c1cccc(C([NH])=O)c1: CC(C)CC(=O)c1cccc(C([NH-])=O)c1; 320.4
- [O]C(=O)C(CC(F)F)c1ccc([N+](=O)[O-])cc1: O=C([O-])C(CC(F)F)c1ccc([N+](=O)[O-])cc1; 419.9
- O=C(O)[C](CC(F)F)c1ccc([N+](=O)[O-])cc1: O=C(O)[C-](CC(F)F)c1ccc([N+](=O)[O-])cc1; 296.1
- O=C([CH]C1CC1)NCOc1ccccc1: O=C([CH-]C1CC1)NCOc1ccccc1; 177.7
- O=C(CC1CC1)[N]COc1ccccc1: O=C(CC1CC1)[N-]COc1ccccc1; 310.8
- [C]#CCOC(=O)C(N)CC: [C-]#CCOC(=O)C(N)CC; 326.4
- C#CCOC(=O)[C](N)CC: C#CCOC(=O)[C-](N)CC; 107.3
- C#CCOC(=O)C([NH])CC: C#CCOC(=O)C([NH-])CC; 132.6
- COc1ccc(C=CC[O])cc1: COc1ccc(C=CC[O-])cc1; 205.2
- CC(=O)OC1C=C1[S]: CC(=O)OC1C=C1[S-]; 270.5